**Calculated conformers of C#C[C@H]1CC[C@H](CC=C)C1=O (isolated molecules, atoms numbered as in the SMILES, hydrogens last, ±0.004 eV)**

{"conformer": "1", "shape": "C5-C6-C7-C8 65°; C6-C7-C8-C9 -117°", "relative_energy_ev": 0.000}
{"conformer": "2", "shape": "C5-C6-C7-C8 -61°; C6-C7-C8-C9 115°", "relative_energy_ev": 0.000}
{"conformer": "3", "shape": "C5-C6-C7-C8 63°; C6-C7-C8-C9 116°", "relative_energy_ev": 0.020}
{"conformer": "4", "shape": "C5-C6-C7-C8 -53°; C6-C7-C8-C9 -101°", "relative_energy_ev": 0.021}
{"conformer": "5", "shape": "C5-C6-C7-C8 70°; C6-C7-C8-C9 -116°", "relative_energy_ev": 0.028}